Calculated conformers (gas phase, atoms numbered as in the SMILES, hydrogens last, ±0.4 kJ/mol)

CN(C)COC=O:

conformer,shape,energy above the lowest (kJ/mol)
1,C1-N2-C4-O5 -65°; N2-C4-O5-C6 -180°; C4-O5-C6-O7 0°,0.0
2,C1-N2-C4-O5 70°; N2-C4-O5-C6 177°; C4-O5-C6-O7 -1°,13.0
3,C1-N2-C4-O5 -65°; N2-C4-O5-C6 180°; C4-O5-C6-O7 180°,21.1
4,C1-N2-C4-O5 -66°; N2-C4-O5-C6 -73°; C4-O5-C6-O7 174°,21.4

CS(=O)(=O)COC=O:

conformer,shape,energy above the lowest (kJ/mol)
1,C1-S2-C5-O6 76°; S2-C5-O6-C7 -93°; C5-O6-C7-O8 2°,0.0
2,C1-S2-C5-O6 -63°; S2-C5-O6-C7 -103°; C5-O6-C7-O8 -6°,1.2
3,C1-S2-C5-O6 -60°; S2-C5-O6-C7 -172°; C5-O6-C7-O8 -1°,3.9
4,C1-S2-C5-O6 -59°; S2-C5-O6-C7 -83°; C5-O6-C7-O8 175°,11.8
5,C1-S2-C5-O6 -180°; S2-C5-O6-C7 179°; C5-O6-C7-O8 0°,14.7

N#Cc1ccc(COC=O)cc1:

conformer,shape,energy above the lowest (kJ/mol)
1,C5-C6-C7-O8 -83°; C6-C7-O8-C9 -84°; C7-O8-C9-O10 -1°,0.0
2,C5-C6-C7-O8 -89°; C6-C7-O8-C9 -179°; C7-O8-C9-O10 0°,3.6
3,C5-C6-C7-O8 -19°; C6-C7-O8-C9 -85°; C7-O8-C9-O10 175°,22.2